Distorted molecules, calculated positions (Å) and forces (eV/Å, ±0.009). Atoms in the order of the SMILES, hydrogens last

**C=C(C)/C=C(\O)Cc1ccc(F)cc1**

Energy above the relaxed shape: 0.552 eV

Positions:
C1 2.537 2.628 -0.069
C2 2.248 1.326 -0.218
C3 3.276 0.350 -0.712
C4 0.928 0.753 0.076
C5 0.190 1.042 1.159
O6 0.559 1.927 2.123
C7 -1.133 0.423 1.507
C8 -1.633 -0.580 0.511
C9 -2.383 -0.175 -0.592
C10 -2.820 -1.093 -1.542
C11 -2.493 -2.425 -1.368
F12 -2.912 -3.320 -2.278
C13 -1.753 -2.868 -0.287
C14 -1.326 -1.933 0.649
H15 1.782 3.353 0.205
H16 3.531 3.002 -0.276
H17 3.444 -0.438 0.023
H18 4.223 0.841 -0.925
H19 2.924 -0.135 -1.624
H20 0.560 -0.024 -0.580
H21 1.443 2.251 1.905
H22 -1.854 1.235 1.623
H23 -1.031 -0.037 2.492
H24 -2.626 0.872 -0.715
H25 -3.403 -0.790 -2.398
H26 -1.525 -3.919 -0.188
H27 -0.628 -2.327 1.671

Forces:
C1 0.034 0.045 -0.005
C2 -0.012 -0.006 0.008
C3 0.017 -0.011 -0.009
C4 -0.024 -0.011 0.001
C5 0.020 0.003 0.003
O6 -0.004 -0.007 -0.003
C7 -0.009 0.039 -0.013
C8 0.147 -0.038 0.234
C9 -0.007 -0.089 -0.041
C10 0.010 0.006 0.025
C11 -0.022 0.066 -0.026
F12 0.016 0.004 0.030
C13 0.124 -0.146 0.172
C14 1.980 -1.120 2.901
H15 0.006 -0.010 -0.005
H16 -0.031 -0.016 0.008
H17 -0.001 -0.001 0.003
H18 -0.002 0.002 -0.003
H19 0.000 0.000 0.000
H20 0.008 0.007 0.002
H21 -0.004 0.002 0.003
H22 -0.004 0.004 -0.003
H23 -0.003 -0.013 -0.002
H24 0.008 0.004 0.015
H25 -0.006 0.000 -0.009
H26 -0.007 0.013 -0.012
H27 -2.233 1.270 -3.274

**C=C[C@H](S/C=C/NC(C)=O)c1ccc(C)cc1**

Energy above the relaxed shape: 0.996 eV

Positions:
C1 1.878 3.826 -0.851
C2 1.987 2.918 0.116
C3 2.262 1.450 -0.054
S4 2.328 0.876 -1.802
C5 0.638 0.944 -2.256
C6 -0.156 -0.113 -2.040
N7 -1.505 -0.145 -2.332
C8 -2.403 -1.132 -1.981
C9 -1.846 -2.351 -1.295
O10 -3.583 -0.993 -2.230
C11 1.327 0.580 0.745
C12 1.748 -0.673 1.193
C13 0.877 -1.515 1.871
C14 -0.443 -1.134 2.123
C15 -1.392 -2.060 2.832
C16 -0.859 0.117 1.676
C17 0.013 0.963 0.996
H18 1.978 3.553 -1.892
H19 1.702 4.865 -0.612
H20 1.888 3.232 1.150
H21 3.284 1.249 0.281
H22 0.245 1.864 -2.675
H23 0.250 -1.010 -1.596
H24 -1.932 0.664 -2.755
H25 -2.676 -3.011 -1.071
H26 -0.921 -3.021 -2.132
H27 -1.331 -2.077 -0.374
H28 2.763 -0.993 0.998
H29 1.227 -2.480 2.217
H30 -0.865 -2.690 3.547
H31 -2.158 -1.502 3.366
H32 -1.899 -2.718 2.124
H33 -1.877 0.438 1.861
H34 -0.336 1.928 0.653

Forces:
C1 -0.002 0.001 0.006
C2 0.011 0.021 -0.010
C3 -0.010 -0.015 0.005
S4 -0.004 -0.003 -0.018
C5 0.015 0.057 -0.012
C6 0.026 -0.063 0.034
N7 -0.052 -0.026 0.041
C8 0.304 -0.059 -0.256
C9 2.341 -1.698 -2.197
O10 -0.034 -0.063 0.068
C11 0.021 0.004 0.004
C12 -0.009 -0.007 -0.001
C13 -0.003 -0.003 0.005
C14 0.007 -0.022 0.000
C15 -0.009 0.013 -0.001
C16 0.018 0.005 -0.008
C17 -0.026 0.002 0.010
H18 0.003 0.002 -0.001
H19 -0.001 -0.013 -0.002
H20 -0.006 0.003 0.008
H21 -0.001 0.000 -0.001
H22 0.010 -0.004 0.001
H23 -0.023 0.017 -0.018
H24 -0.008 0.010 0.000
H25 0.142 -0.172 -0.180
H26 -2.945 2.129 2.672
H27 0.232 -0.124 -0.145
H28 0.005 -0.004 -0.001
H29 -0.001 0.004 -0.001
H30 0.002 -0.002 -0.002
H31 0.000 -0.002 -0.002
H32 0.005 -0.001 0.003
H33 -0.011 0.005 0.003
H34 0.000 0.006 -0.003

**C=CCC(=O)O/N=C\CC(C)=O**

Energy above the relaxed shape: 0.448 eV

Positions:
C1 2.593 4.299 0.628
C2 2.393 3.330 -0.263
C3 1.834 1.991 0.095
C4 0.649 1.644 -0.767
O5 0.218 2.313 -1.660
O6 0.006 0.454 -0.520
N7 0.582 -0.302 0.529
C8 -0.083 -1.378 0.689
C9 -1.281 -1.791 -0.097
C10 -1.855 -3.119 0.354
C11 -3.027 -3.630 -0.438
O12 -1.348 -3.790 1.387
H13 2.340 4.164 1.671
H14 3.013 5.251 0.336
H15 2.641 3.493 -1.304
H16 1.541 1.947 1.143
H17 2.576 1.200 -0.034
H18 0.282 -2.026 1.474
H19 -1.037 -1.842 -1.162
H20 -2.058 -1.025 -0.031
H21 -2.714 -3.829 -1.463
H22 -3.811 -2.875 -0.485
H23 -3.409 -4.540 0.012

Forces:
C1 0.010 -0.017 -0.025
C2 0.012 0.052 0.015
C3 0.007 -0.012 0.014
C4 -0.039 0.024 -0.041
O5 0.017 -0.029 0.027
O6 -0.005 0.006 -0.017
N7 -0.028 -0.034 0.005
C8 0.103 0.056 0.049
C9 0.044 -0.343 0.295
C10 2.100 -2.738 4.267
C11 0.242 -0.157 0.364
O12 -2.443 3.237 -4.986
H13 -0.004 0.004 0.006
H14 -0.006 -0.014 0.006
H15 -0.009 -0.007 -0.001
H16 0.001 0.000 -0.008
H17 0.001 0.000 -0.001
H18 -0.026 -0.020 -0.004
H19 -0.008 -0.038 0.003
H20 -0.028 -0.020 0.019
H21 0.040 0.005 0.000
H22 0.025 0.030 0.036
H23 -0.006 0.015 -0.022

**C=C(C)[C@@H]1CC[C@H]([C@H]2CO2)CC1**

Energy above the relaxed shape: 6.070 eV

Positions:
C1 1.111 -2.382 2.688
C2 0.327 -1.901 1.763
C3 -0.434 -2.835 0.953
C4 0.638 -0.662 1.110
C5 -0.637 0.308 0.894
C6 -0.393 1.703 0.558
C7 0.100 1.649 -0.779
C8 -0.802 1.338 -1.826
C9 -1.556 2.298 -2.535
O10 -0.475 1.665 -3.289
C11 1.495 0.889 -0.944
C12 1.109 -0.372 -0.426
H13 0.892 -3.259 3.112
H14 1.753 -1.713 3.230
H15 -0.058 -3.011 -0.139
H16 -0.632 -3.830 1.313
H17 -1.563 -2.561 0.844
H18 1.418 -0.091 1.677
H19 -1.504 -0.252 0.387
H20 -1.152 0.344 2.044
H21 0.188 2.044 1.361
H22 -1.385 2.165 0.446
H23 0.455 2.655 -0.887
H24 -1.417 0.191 -1.915
H25 -2.561 2.077 -3.132
H26 -1.373 3.362 -2.416
H27 1.923 0.744 -1.886
H28 2.131 1.291 -0.099
H29 0.498 -1.004 -1.088
H30 2.179 -1.192 -0.370

Forces:
C1 0.923 2.929 1.285
C2 0.991 -1.204 -3.003
C3 -3.919 -1.192 -2.953
C4 -0.713 6.903 -2.739
C5 -3.666 -4.025 6.991
C6 -3.019 -2.042 -0.064
C7 6.063 3.091 -2.419
C8 -3.548 -5.039 -3.231
C9 -2.511 1.068 -3.903
O10 0.088 0.082 2.614
C11 -2.031 1.850 4.331
C12 3.914 -10.369 1.853
H13 -0.433 -3.411 1.399
H14 0.493 0.062 0.063
H15 -0.420 0.724 1.942
H16 0.834 -0.474 0.762
H17 1.781 0.290 -0.178
H18 -0.763 -0.340 -0.023
H19 1.655 0.929 0.068
H20 1.007 -0.103 -2.491
H21 1.117 1.443 0.444
H22 0.348 0.435 0.796
H23 -0.194 1.160 -1.230
H24 2.175 3.323 0.840
H25 1.861 0.378 2.003
H26 -0.095 -0.080 0.360
H27 0.524 0.666 -1.375
H28 0.042 0.273 -1.568
H29 -0.137 0.554 0.090
H30 -2.365 2.116 -0.667

**CC(C)(C)[C@H](N)Cc1cccs1**

Energy above the relaxed shape: 0.568 eV

Positions:
C1 -1.374 -2.582 -0.377
C2 -0.266 -1.753 0.391
C3 -0.447 -1.809 1.907
C4 1.077 -2.368 0.006
C5 -0.382 -0.290 -0.091
N6 -0.411 -0.226 -1.552
C7 0.775 0.598 0.383
C8 0.560 2.041 0.053
C9 1.172 2.790 -0.915
C10 0.686 4.126 -0.984
C11 -0.291 4.370 -0.064
S12 -0.622 2.982 0.883
H13 -1.412 -3.573 0.179
H14 -1.249 -2.671 -1.324
H15 -2.363 -2.108 -0.064
H16 -0.435 -2.846 2.245
H17 0.348 -1.285 2.437
H18 -1.401 -1.370 2.206
H19 1.072 -3.437 0.225
H20 1.269 -2.233 -1.057
H21 1.898 -1.922 0.568
H22 -1.306 0.110 0.354
H23 -0.367 0.743 -1.846
H24 -1.282 -0.595 -1.908
H25 0.916 0.480 1.456
H26 1.691 0.273 -0.113
H27 1.948 2.391 -1.553
H28 1.046 4.868 -1.680
H29 -0.830 5.287 0.109

Forces:
C1 -1.656 0.602 9.421
C2 -0.125 -0.257 -1.165
C3 -0.340 -0.229 -0.246
C4 0.103 0.068 0.064
C5 0.057 0.009 0.062
N6 0.028 0.017 -0.010
C7 0.012 0.005 -0.037
C8 0.002 0.040 -0.004
C9 0.008 -0.028 0.000
C10 0.023 0.012 -0.028
C11 -0.027 0.027 0.012
S12 0.001 -0.010 -0.004
H13 0.108 0.824 -1.106
H14 0.843 -0.550 -6.048
H15 0.955 -0.493 -0.917
H16 -0.007 -0.022 0.019
H17 0.002 -0.010 -0.094
H18 0.001 -0.005 0.011
H19 -0.001 0.010 0.005
H20 0.008 0.005 0.014
H21 0.042 -0.007 -0.008
H22 -0.002 0.001 -0.001
H23 -0.002 -0.019 0.003
H24 -0.014 0.020 0.007
H25 0.001 0.005 0.008
H26 -0.014 0.001 0.013
H27 -0.015 0.009 0.014
H28 -0.005 -0.009 0.011
H29 0.010 -0.015 0.000

**COCCO[SiH2]O**

Energy above the relaxed shape: 0.361 eV

Positions:
C1 1.661 -0.870 -1.491
O2 0.931 -0.333 -0.406
C3 -0.063 -1.235 0.049
C4 -0.821 -0.620 1.199
O5 -1.656 0.439 0.782
Si6 -1.155 1.998 0.711
O7 -0.192 2.275 -0.571
H8 2.096 -1.689 -1.237
H9 2.412 -0.137 -1.772
H10 1.006 -1.064 -2.344
H11 -0.756 -1.470 -0.766
H12 0.414 -2.163 0.384
H13 -0.109 -0.280 1.959
H14 -1.452 -1.389 1.644
H15 -0.442 2.281 1.975
H16 -2.353 2.827 0.560
H17 0.419 1.541 -0.714

Forces:
C1 -2.631 5.068 -1.726
O2 -0.113 0.119 0.107
C3 0.028 -0.013 -0.030
C4 0.021 0.002 0.000
O5 0.005 -0.006 0.005
Si6 0.000 0.000 -0.018
O7 -0.008 0.006 0.010
H8 2.825 -5.339 1.707
H9 -0.061 0.073 -0.046
H10 -0.034 0.100 -0.039
H11 0.009 0.004 0.008
H12 -0.027 0.000 0.011
H13 -0.007 0.000 -0.005
H14 -0.011 -0.004 0.010
H15 0.005 -0.003 0.004
H16 0.000 0.005 -0.001
H17 0.000 -0.010 0.002